# Enthalpies of homolysis, computed (gas phase, 298.15 K, ±0.02 eV)

## CC(C)c1nc2ccc(O)cc2[nH]1

bond: radicals formed; enthalpy of homolysis (eV)
C-H: CC(C)c1nc2ccc(O)[c]c2[nH]1 + hydrogen atom, [H]; 4.963
C-H: CC(C)c1nc2[c]cc(O)cc2[nH]1 + hydrogen atom, [H]; 4.963
C-H: CC(C)c1nc2c[c]c(O)cc2[nH]1 + hydrogen atom, [H]; 4.920
C-O: CC(C)c1nc2cc[c]cc2[nH]1 + hydroxyl radical, [OH]; 4.804
C-C: isopropyl radical, C[CH]C + Oc1ccc2n[c][nH]c2c1; 4.651
C-H: [CH2]C(C)c1nc2ccc(O)cc2[nH]1 + hydrogen atom, [H]; 4.420
N-H: CC(C)C1=Nc2ccc(O)cc2[N]1 + hydrogen atom, [H]; 4.047
C-H: C[C](C)c1nc2ccc(O)cc2[nH]1 + hydrogen atom, [H]; 3.666
O-H: CC(C)c1nc2ccc([O])cc2[nH]1 + hydrogen atom, [H]; 3.602
C-C: methyl radical, [CH3] + C[CH]c1nc2ccc(O)cc2[nH]1; 3.284

## CC(C)c1nc2ccc(S(C)(=O)=O)cc2[nH]1

C-H: CC(C)c1nc2ccc(S(C)(=O)=O)[c]c2[nH]1 + hydrogen atom, [H]; 4.998
C-H: CC(C)c1nc2[c]cc(S(C)(=O)=O)cc2[nH]1 + hydrogen atom, [H]; 4.985
C-H: CC(C)c1nc2c[c]c(S(C)(=O)=O)cc2[nH]1 + hydrogen atom, [H]; 4.967
C-C: isopropyl radical, C[CH]C + CS(=O)(=O)c1ccc2n[c][nH]c2c1; 4.701
C-H: [CH2]S(=O)(=O)c1ccc2nc(C(C)C)[nH]c2c1 + hydrogen atom, [H]; 4.512
C-H: [CH2]C(C)c1nc2ccc(S(C)(=O)=O)cc2[nH]1 + hydrogen atom, [H]; 4.409
N-H: CC(C)C1=Nc2ccc(S(C)(=O)=O)cc2[N]1 + hydrogen atom, [H]; 4.379
C-H: C[C](C)c1nc2ccc(S(C)(=O)=O)cc2[nH]1 + hydrogen atom, [H]; 3.693
C-S: CC(C)c1nc2cc[c]cc2[nH]1 + C[S](=O)=O; 3.681
C-C: methyl radical, [CH3] + C[CH]c1nc2ccc(S(C)(=O)=O)cc2[nH]1; 3.330
C-S: CC(C)c1nc2ccc([S](=O)=O)cc2[nH]1 + methyl radical, [CH3]; 3.102

## CC(C)c1nc2ccc([N+](=O)[O-])cc2[nH]1

C-H: CC(C)c1nc2ccc([N+](=O)[O-])[c]c2[nH]1 + hydrogen atom, [H]; 5.028
C-H: CC(C)c1nc2c[c]c([N+](=O)[O-])cc2[nH]1 + hydrogen atom, [H]; 5.012
C-H: CC(C)c1nc2[c]cc([N+](=O)[O-])cc2[nH]1 + hydrogen atom, [H]; 4.996
C-C: isopropyl radical, C[CH]C + O=[N+]([O-])c1ccc2n[c][nH]c2c1; 4.711
C-H: [CH2]C(C)c1nc2ccc([N+](=O)[O-])cc2[nH]1 + hydrogen atom, [H]; 4.408
N-H: CC(C)C1=Nc2ccc([N+](=O)[O-])cc2[N]1 + hydrogen atom, [H]; 4.397
C-H: C[C](C)c1nc2ccc([N+](=O)[O-])cc2[nH]1 + hydrogen atom, [H]; 3.684
C-C: methyl radical, [CH3] + C[CH]c1nc2ccc([N+](=O)[O-])cc2[nH]1; 3.323
C-N: CC(C)c1nc2cc[c]cc2[nH]1 + O=[N+][O-]; 3.265

## CC(C)c1nc2ccccc2[nH]1

C-H: CC(C)c1nc2[c]cccc2[nH]1 + hydrogen atom, [H]; 4.959
C-H: CC(C)c1nc2ccc[c]c2[nH]1 + hydrogen atom, [H]; 4.911
C-H: CC(C)c1nc2cc[c]cc2[nH]1 + hydrogen atom, [H]; 4.901
C-H: CC(C)c1nc2c[c]ccc2[nH]1 + hydrogen atom, [H]; 4.899
C-C: isopropyl radical, C[CH]C + [c]1nc2ccccc2[nH]1; 4.653
C-H: [CH2]C(C)c1nc2ccccc2[nH]1 + hydrogen atom, [H]; 4.403
N-H: CC(C)C1=Nc2ccccc2[N]1 + hydrogen atom, [H]; 4.264
C-H: C[C](C)c1nc2ccccc2[nH]1 + hydrogen atom, [H]; 3.687
C-C: methyl radical, [CH3] + C[CH]c1nc2ccccc2[nH]1; 3.311

## CCc1ccc2nc(C#N)[nH]c2c1

C-C: CCc1ccc2n[c][nH]c2c1 + [C]#N; 5.773
C-H: CCc1c[c]c2nc(C#N)[nH]c2c1 + hydrogen atom, [H]; 4.983
C-H: CCc1[c]c2[nH]c(C#N)nc2cc1 + hydrogen atom, [H]; 4.942
C-H: CCc1[c]cc2nc(C#N)[nH]c2c1 + hydrogen atom, [H]; 4.908
C-C: ethyl radical, [CH2]C + N#Cc1nc2cc[c]cc2[nH]1; 4.463
C-H: [CH2]Cc1ccc2nc(C#N)[nH]c2c1 + hydrogen atom, [H]; 4.410
N-H: CCc1ccc2c(c1)[N]C(C#N)=N2 + hydrogen atom, [H]; 4.330
C-H: C[CH]c1ccc2nc(C#N)[nH]c2c1 + hydrogen atom, [H]; 3.753
C-C: methyl radical, [CH3] + [CH2]c1ccc2nc(C#N)[nH]c2c1; 3.341

## CCc1ccc2nc(C(=O)O)[nH]c2c1

C-H: CCc1c[c]c2nc(C(=O)O)[nH]c2c1 + hydrogen atom, [H]; 4.974
O-H: CCc1ccc2nc(C([O])=O)[nH]c2c1 + hydrogen atom, [H]; 4.952
C-H: CCc1[c]c2[nH]c(C(=O)O)nc2cc1 + hydrogen atom, [H]; 4.947
C-H: CCc1[c]cc2nc(C(=O)O)[nH]c2c1 + hydrogen atom, [H]; 4.906
C-O: CCc1ccc2nc([C]=O)[nH]c2c1 + hydroxyl radical, [OH]; 4.897
C-C: CCc1ccc2n[c][nH]c2c1 + O=[C]O; 4.844
N-H: CCc1ccc2c(c1)[N]C(C(=O)O)=N2 + hydrogen atom, [H]; 4.574
C-C: ethyl radical, [CH2]C + O=C(O)c1nc2cc[c]cc2[nH]1; 4.462
C-H: [CH2]Cc1ccc2nc(C(=O)O)[nH]c2c1 + hydrogen atom, [H]; 4.411
C-H: C[CH]c1ccc2nc(C(=O)O)[nH]c2c1 + hydrogen atom, [H]; 3.780
C-C: methyl radical, [CH3] + [CH2]c1ccc2nc(C(=O)O)[nH]c2c1; 3.443

## CCc1ccc2nc(C(=O)OC)[nH]c2c1

C-H: CCc1c[c]c2nc(C(=O)OC)[nH]c2c1 + hydrogen atom, [H]; 4.968
C-H: CCc1[c]c2[nH]c(C(=O)OC)nc2cc1 + hydrogen atom, [H]; 4.932
C-H: CCc1[c]cc2nc(C(=O)OC)[nH]c2c1 + hydrogen atom, [H]; 4.897
C-C: CCc1ccc2n[c][nH]c2c1 + CO[C]=O; 4.787
N-H: CCc1ccc2c(c1)[N]C(C(=O)OC)=N2 + hydrogen atom, [H]; 4.482
C-C: ethyl radical, [CH2]C + COC(=O)c1nc2cc[c]cc2[nH]1; 4.448
C-O: CCc1ccc2nc([C]=O)[nH]c2c1 + methoxy radical, C[O]; 4.411
C-H: [CH2]Cc1ccc2nc(C(=O)OC)[nH]c2c1 + hydrogen atom, [H]; 4.406
C-H: [CH2]OC(=O)c1nc2ccc(CC)cc2[nH]1 + hydrogen atom, [H]; 4.311
C-O: CCc1ccc2nc(C([O])=O)[nH]c2c1 + methyl radical, [CH3]; 3.906
C-H: C[CH]c1ccc2nc(C(=O)OC)[nH]c2c1 + hydrogen atom, [H]; 3.749
C-C: methyl radical, [CH3] + [CH2]c1ccc2nc(C(=O)OC)[nH]c2c1; 3.331

## CCc1ccc2nc(CC)[nH]c2c1

C-H: CCc1c[c]c2nc(CC)[nH]c2c1 + hydrogen atom, [H]; 4.952
C-H: CCc1[c]c2[nH]c(CC)nc2cc1 + hydrogen atom, [H]; 4.909
C-H: CCc1[c]cc2nc(CC)[nH]c2c1 + hydrogen atom, [H]; 4.894
C-C: CCc1ccc2n[c][nH]c2c1 + ethyl radical, [CH2]C; 4.706
C-C: ethyl radical, [CH2]C + CCc1nc2cc[c]cc2[nH]1; 4.431
C-H: [CH2]Cc1ccc2nc(CC)[nH]c2c1 + hydrogen atom, [H]; 4.407
C-H: [CH2]Cc1nc2ccc(CC)cc2[nH]1 + hydrogen atom, [H]; 4.400
N-H: CCC1=Nc2ccc(CC)cc2[N]1 + hydrogen atom, [H]; 4.202
C-H: C[CH]c1ccc2nc(CC)[nH]c2c1 + hydrogen atom, [H]; 3.775
C-H: C[CH]c1nc2ccc(CC)cc2[nH]1 + hydrogen atom, [H]; 3.766
C-C: [CH2]c1nc2ccc(CC)cc2[nH]1 + methyl radical, [CH3]; 3.382
C-C: methyl radical, [CH3] + [CH2]c1ccc2nc(CC)[nH]c2c1; 3.333